Calculated proton affinities of C=CC1CCC1B(O)O (gas phase, 298.15 K, from a machine-learned potential, ±0.02 eV)

ion formed: atom | proton affinity (eV)
C=CC1CCC1B(O)[OH2+]: O | 8.058